## Calculated reaction enthalpies from bond strengths (isolated molecules, 298.15 K, bond dissociation enthalpies in kcal/mol, ±0.6 kcal/mol)

BrCOCOCc1ccncc1 + hydrogen bromide (Br) → BrCOCBr + OCc1ccncc1; broken C-O in BrCOCOCc1ccncc1 90.1, Br-H in hydrogen bromide (Br) 87.2; formed C-Br in BrCOCBr 69.6, O-H in OCc1ccncc1 105.2; ΔH 177.3 - 174.8 = 2.5 kcal/mol

O=C=C(COc1ccccc1)[N+](=O)[O-] + hydrogen ([H][H]) → phenol (Oc1ccccc1) + CC(=C=O)[N+](=O)[O-]; broken O-C in O=C=C(COc1ccccc1)[N+](=O)[O-] 56.3, H-H in hydrogen ([H][H]) 104.1; formed O-H in phenol (Oc1ccccc1) 87.6, C-H in CC(=C=O)[N+](=O)[O-] 93.3; ΔH 160.4 - 180.9 = -20.5 kcal/mol

N#CCCCS + ammonia (N) → N#CCCCN + hydrogen sulfide (S); broken C-S in N#CCCCS 75.2, N-H in ammonia (N) 107.2; formed C-N in N#CCCCN 86.8, S-H in hydrogen sulfide (S) 90.9; ΔH 182.4 - 177.7 = 4.7 kcal/mol

CC(=C=O)Cc1ccccc1 + hydrogen chloride (Cl) → CC(Cl)=C=O + toluene (Cc1ccccc1); broken C-C in CC(=C=O)Cc1ccccc1 77.2, Cl-H in hydrogen chloride (Cl) 103.0; formed C-Cl in CC(Cl)=C=O 77.6, C-H in toluene (Cc1ccccc1) 89.5; ΔH 180.2 - 167.1 = 13.1 kcal/mol